## Isomers of C7H11BrO2S, computed (isolated molecules, 298.15 K, ±0.02 eV)

isomer,ΔH relative to the lowest isomer listed (eV)
C#CC[C@H](Br)CCS(C)(=O)=O,0.000
C#CCCC[C@H](Br)S(C)(=O)=O,0.160